Tautomers, computed (gas phase, 298.15 K, ±2 kJ/mol):

tautomer A	tautomer B	ΔH (A to B) (kJ/mol)	ΔG (A to B) (kJ/mol)	B at equilibrium (%)
CC(CBr)OC(=O)C=C(O)O	CC(CBr)OC(=O)CC(=O)O	-31.1	-35.7	>99
CC(CBr)OC(O)=CC(=O)O	CC(CBr)OC(=O)CC(=O)O	-35.4	-40.5	>99
COc1cc(C(=N)O)no1	COc1cc(C(N)=O)no1	-52.8	-55.3	>99